## Geometry (calculated, gas phase, Å, at the energy minimum)

58
C19H34ClNOSSi
H -0.713 -0.310 1.235
Si -2.018 2.459 -2.752
H -1.794 -2.768 3.338
C 1.402 -3.887 2.239
N -3.646 5.744 -2.750
H 3.342 -3.628 1.292
C -2.967 4.981 -2.206
C 2.901 -3.518 2.283
Cl -1.483 -0.416 -2.844
C 0.630 -2.556 2.368
C -0.984 -3.061 4.018
H 1.145 -4.405 1.315
C -2.119 3.970 -1.596
C 1.832 -1.277 0.538
H 2.888 -1.093 0.316
H -0.821 -1.211 -0.272
H 1.567 -2.197 0.004
H -1.201 2.109 -5.050
C -0.951 1.091 -1.939
S 1.155 2.815 -1.569
H -1.916 3.711 -4.857
H -1.517 -1.693 5.582
H -1.130 4.386 -1.417
C 1.334 0.045 -1.526
C 0.563 1.195 -2.177
H 1.363 -0.532 2.513
H 2.217 3.071 -3.719
H -4.146 1.417 -2.022
C -0.482 -0.269 0.169
H -0.549 -3.068 6.119
H 3.467 -4.156 2.960
H -3.860 1.126 -3.735
C 1.664 -1.474 2.051
H 2.835 -1.964 3.787
H -2.548 3.679 -0.636
C -1.350 -2.760 5.451
C -3.771 1.867 -2.942
H -0.817 -4.135 3.883
C -1.279 2.965 -4.379
H 2.405 0.209 -1.664
H 1.340 0.798 0.472
O 0.183 -2.332 3.698
H -2.329 0.754 -0.315
H 3.831 -1.527 2.394
H -0.288 3.400 -4.249
H 1.082 -0.881 -2.050
H -0.233 -2.519 1.695
H 0.741 1.205 -3.254
H -4.412 2.716 -3.187
H -2.259 -3.292 5.729
H 1.124 -4.543 3.062
H 3.028 3.968 -2.421
H -0.978 1.818 0.055
C -1.255 0.889 -0.456
C 2.553 3.026 -2.684
C 1.023 -0.117 -0.040
H 3.274 2.221 -2.561
C 2.925 -2.046 2.703
SMILES: CCO[C@@H]1CCC[C@H]1C[C@@H]1CC[C@@](Cl)([Si](C)(C)CC#N)[C@@H](SC)C1

15
C4H8ClNO
N 0.856 -0.424 -0.166
Cl 2.954 -0.221 -1.754
H -1.270 1.772 0.292
C -1.928 -0.235 -0.125
H -1.377 0.754 1.713
C 2.285 -0.586 -0.143
H 2.785 0.077 0.565
C 0.381 0.493 0.576
H 1.040 1.128 1.179
O -1.671 -0.179 -1.511
H -1.756 -1.243 0.264
H -2.982 0.001 0.007
H -0.760 -0.472 -1.619
C -1.087 0.759 0.658
H 2.531 -1.622 0.065
SMILES: OCC/C=N/CCl

36
C16H18N2
C 0.123 -1.342 2.369
H 2.969 2.893 1.935
H 0.964 -2.020 2.503
C -0.123 -3.264 0.336
H 0.281 -0.456 2.979
N 1.271 3.989 1.489
H 1.913 -0.585 -1.267
C -2.023 2.714 0.390
C 0.997 -0.455 -1.844
H -2.539 3.655 0.256
C -0.065 -1.494 -1.408
H 1.260 -3.076 -2.114
H 0.376 -0.760 -3.918
H -0.502 4.868 0.978
H 2.049 -1.290 -3.668
N 0.036 -0.943 0.975
C 1.073 -1.189 -3.200
C -0.661 0.276 0.759
H -3.675 1.507 -0.205
H -0.243 -3.037 -3.061
C 1.370 1.580 1.411
C 0.017 1.503 1.011
H -0.791 -1.841 2.710
H -2.479 -0.636 0.156
C -2.649 1.523 0.134
C 1.934 2.809 1.632
H 0.714 0.595 -1.837
C 0.020 3.925 1.101
H -0.156 -3.620 1.353
C -0.086 -1.959 0.019
C -1.968 0.301 0.333
C 0.474 -2.434 -2.510
C -0.680 2.720 0.836
H 1.952 0.677 1.524
H -0.105 -4.000 -0.452
H -1.050 -1.131 -1.706
SMILES: C=C(C1CCC1)N(C)c1cccc2cnccc12